# Conformers (computed, gas phase, atoms numbered as in the SMILES, hydrogens last, ±0.1 kcal/mol)

## COC(=O)[C@]1(F)CCNC1

conformer	shape	energy above the lowest (kcal/mol)
1	C1-O2-C3-O4 0°; O2-C3-C5-F6 -2°	0.00
2	C1-O2-C3-O4 0°; O2-C3-C5-F6 0°	0.35
3	C1-O2-C3-O4 0°; O2-C3-C5-F6 -178°	1.13
4	C1-O2-C3-O4 -1°; O2-C3-C5-F6 -9°	1.77

## CC(C)(CCCO)[C@H]1CCC[C@@H](C(N)=O)C1

conformer	shape	energy above the lowest (kcal/mol)
1	C1-C2-C4-C5 176°; C2-C4-C5-C6 174°; C4-C5-C6-O7 64°; C5-C6-O7-H29 -67°; C1-C2-C8-C9 -66°; C2 on C8 equatorial; C13 on C12 equatorial	0.00
2	C1-C2-C4-C5 177°; C2-C4-C5-C6 176°; C4-C5-C6-O7 65°; C5-C6-O7-H29 -69°; C1-C2-C8-C9 -66°; C2 on C8 equatorial; C13 on C12 equatorial	1.38
3	C1-C2-C4-C5 66°; C2-C4-C5-C6 -165°; C4-C5-C6-O7 64°; C5-C6-O7-H29 64°; C1-C2-C8-C9 -171°; C2 on C8 equatorial; C13 on C12 equatorial	1.67
4	C1-C2-C4-C5 64°; C2-C4-C5-C6 97°; C4-C5-C6-O7 175°; C5-C6-O7-H29 57°; C1-C2-C8-C9 51°; C2 on C8 equatorial; C13 on C12 equatorial	1.97
5	C1-C2-C4-C5 -56°; C2-C4-C5-C6 -175°; C4-C5-C6-O7 -177°; C5-C6-O7-H29 -62°; C1-C2-C8-C9 52°; C2 on C8 equatorial; C13 on C12 equatorial	2.77

## CP(C)/C=C/[C@H](O)[S@@](C)=O

conformer	shape	energy above the lowest (kcal/mol)
1	C1-P2-C4-C5 130°; C4-C5-C6-O7 3°; C5-C6-O7-H20 -160°; C5-C6-S8-C9 53°; hydrogen bond O7-H···O10 2.00 Å	0.00
2	C1-P2-C4-C5 -132°; C4-C5-C6-O7 -150°; C5-C6-O7-H20 -158°; C5-C6-S8-C9 51°; hydrogen bond O7-H···O10 2.01 Å	0.41